## Proton affinities of NC=CCC(=O)O (calculated, isolated molecules, 298.15 K, ±0.4 kcal/mol)

ion formed: atom, proton affinity (kcal/mol)
[NH3+]C=CCC(=O)O: N, 216.6